Computed bond strengths (isolated molecules, 298.15 K, ±0.5 kcal/mol)

N#CCC1CCC(Cl)C1=O:

{"bond": "C-Cl", "radicals_formed": "N#CCC1CC[CH]C1=O + chlorine atom, [Cl]", "bond_dissociation_enthalpy_kcal_per_mol": 73.0}
{"bond": "C-C", "radicals_formed": "[CH2]C#N + O=C1[CH]CCC1Cl", "bond_dissociation_enthalpy_kcal_per_mol": 73.9}
{"bond": "C-H", "radicals_formed": "N#CCC1CC[C](Cl)C1=O + hydrogen atom, [H]", "bond_dissociation_enthalpy_kcal_per_mol": 86.2}
{"bond": "C-H", "radicals_formed": "N#CC[C]1CCC(Cl)C1=O + hydrogen atom, [H]", "bond_dissociation_enthalpy_kcal_per_mol": 88.4}
{"bond": "C-H", "radicals_formed": "N#C[CH]C1CCC(Cl)C1=O + hydrogen atom, [H]", "bond_dissociation_enthalpy_kcal_per_mol": 93.5}
{"bond": "C-H", "radicals_formed": "N#CCC1C[CH]C(Cl)C1=O + hydrogen atom, [H]", "bond_dissociation_enthalpy_kcal_per_mol": 97.6}
{"bond": "C-H", "radicals_formed": "N#CCC1[CH]CC(Cl)C1=O + hydrogen atom, [H]", "bond_dissociation_enthalpy_kcal_per_mol": 99.2}
{"bond": "C-C", "radicals_formed": "[C]#N + [CH2]C1CCC(Cl)C1=O", "bond_dissociation_enthalpy_kcal_per_mol": 121.0}

CC(O)(O)CCCO:

{"bond": "C-C", "radicals_formed": "[CH2]CC(C)(O)O + [CH2]O", "bond_dissociation_enthalpy_kcal_per_mol": 87.2}
{"bond": "C-C", "radicals_formed": "methyl radical, [CH3] + OCCC[C](O)O", "bond_dissociation_enthalpy_kcal_per_mol": 89.1}
{"bond": "C-C", "radicals_formed": "C[C](O)O + [CH2]CCO", "bond_dissociation_enthalpy_kcal_per_mol": 90.2}
{"bond": "C-C", "radicals_formed": "[CH2]C(C)(O)O + [CH2]CO", "bond_dissociation_enthalpy_kcal_per_mol": 92.5}
{"bond": "C-H", "radicals_formed": "CC(O)(O)CC[CH]O + hydrogen atom, [H]", "bond_dissociation_enthalpy_kcal_per_mol": 94.8}
{"bond": "C-O", "radicals_formed": "[CH2]CCC(C)(O)O + hydroxyl radical, [OH]", "bond_dissociation_enthalpy_kcal_per_mol": 95.2}
{"bond": "C-H", "radicals_formed": "CC(O)(O)[CH]CCO + hydrogen atom, [H]", "bond_dissociation_enthalpy_kcal_per_mol": 97.9}
{"bond": "C-H", "radicals_formed": "CC(O)(O)C[CH]CO + hydrogen atom, [H]", "bond_dissociation_enthalpy_kcal_per_mol": 98.5}
{"bond": "C-O", "radicals_formed": "C[C](O)CCCO + hydroxyl radical, [OH]", "bond_dissociation_enthalpy_kcal_per_mol": 100.7}
{"bond": "C-H", "radicals_formed": "[CH2]C(O)(O)CCCO + hydrogen atom, [H]", "bond_dissociation_enthalpy_kcal_per_mol": 102.0}
{"bond": "O-H", "radicals_formed": "CC(O)(O)CCC[O] + hydrogen atom, [H]", "bond_dissociation_enthalpy_kcal_per_mol": 105.7}
{"bond": "O-H", "radicals_formed": "CC([O])(O)CCCO + hydrogen atom, [H]", "bond_dissociation_enthalpy_kcal_per_mol": 107.2}

CC(C)CC=CC(=O)C[N+](=O)[O-]:

{"bond": "C-N", "radicals_formed": "[CH2]C(=O)C=CCC(C)C + O=[N+][O-]", "bond_dissociation_enthalpy_kcal_per_mol": 52.2}
{"bond": "C-C", "radicals_formed": "isopropyl radical, C[CH]C + [CH2]C=CC(=O)C[N+](=O)[O-]", "bond_dissociation_enthalpy_kcal_per_mol": 70.9}
{"bond": "C-C", "radicals_formed": "CC(C)CC=C[C]=O + [CH2][N+](=O)[O-]", "bond_dissociation_enthalpy_kcal_per_mol": 79.9}
{"bond": "C-H", "radicals_formed": "CC(C)[CH]C=CC(=O)C[N+](=O)[O-] + hydrogen atom, [H]", "bond_dissociation_enthalpy_kcal_per_mol": 82.1}
{"bond": "C-C", "radicals_formed": "methyl radical, [CH3] + C[CH]CC=CC(=O)C[N+](=O)[O-]", "bond_dissociation_enthalpy_kcal_per_mol": 89.6}
{"bond": "C-H", "radicals_formed": "C[C](C)CC=CC(=O)C[N+](=O)[O-] + hydrogen atom, [H]", "bond_dissociation_enthalpy_kcal_per_mol": 96.7}
{"bond": "C-H", "radicals_formed": "CC(C)CC=CC(=O)[CH][N+](=O)[O-] + hydrogen atom, [H]", "bond_dissociation_enthalpy_kcal_per_mol": 98.9}
{"bond": "C-C", "radicals_formed": "[CH]=CCC(C)C + O=[C]C[N+](=O)[O-]", "bond_dissociation_enthalpy_kcal_per_mol": 99.5}
{"bond": "C-H", "radicals_formed": "[CH2]C(C)CC=CC(=O)C[N+](=O)[O-] + hydrogen atom, [H]", "bond_dissociation_enthalpy_kcal_per_mol": 102.1}
{"bond": "C-C", "radicals_formed": "[CH2]C(C)C + [CH]=CC(=O)C[N+](=O)[O-]", "bond_dissociation_enthalpy_kcal_per_mol": 103.0}
{"bond": "C-H", "radicals_formed": "CC(C)C[C]=CC(=O)C[N+](=O)[O-] + hydrogen atom, [H]", "bond_dissociation_enthalpy_kcal_per_mol": 106.7}
{"bond": "C-H", "radicals_formed": "CC(C)CC=[C]C(=O)C[N+](=O)[O-] + hydrogen atom, [H]", "bond_dissociation_enthalpy_kcal_per_mol": 107.9}

N#CCNS(=O)(=O)c1cccc(C(F)(F)F)c1:

{"bond": "N-S", "radicals_formed": "N#CC[NH] + O=[S](=O)c1cccc(C(F)(F)F)c1", "bond_dissociation_enthalpy_kcal_per_mol": 74.4}
{"bond": "C-N", "radicals_formed": "[CH2]C#N + [NH]S(=O)(=O)c1cccc(C(F)(F)F)c1", "bond_dissociation_enthalpy_kcal_per_mol": 78.7}
{"bond": "C-S", "radicals_formed": "N#CCN[S](=O)=O + FC(F)(F)c1c[c]ccc1", "bond_dissociation_enthalpy_kcal_per_mol": 85.7}
{"bond": "C-H", "radicals_formed": "N#C[CH]NS(=O)(=O)c1cccc(C(F)(F)F)c1 + hydrogen atom, [H]", "bond_dissociation_enthalpy_kcal_per_mol": 87.4}
{"bond": "N-H", "radicals_formed": "N#CC[N]S(=O)(=O)c1cccc(C(F)(F)F)c1 + hydrogen atom, [H]", "bond_dissociation_enthalpy_kcal_per_mol": 103.6}
{"bond": "C-C", "radicals_formed": "N#CCNS(=O)(=O)c1c[c]ccc1 + F[C](F)F", "bond_dissociation_enthalpy_kcal_per_mol": 109.6}
{"bond": "C-C", "radicals_formed": "[C]#N + [CH2]NS(=O)(=O)c1cccc(C(F)(F)F)c1", "bond_dissociation_enthalpy_kcal_per_mol": 111.6}
{"bond": "C-H", "radicals_formed": "N#CCNS(=O)(=O)c1c[c]cc(C(F)(F)F)c1 + hydrogen atom, [H]", "bond_dissociation_enthalpy_kcal_per_mol": 114.0}
{"bond": "C-H", "radicals_formed": "N#CCNS(=O)(=O)c1[c]ccc(C(F)(F)F)c1 + hydrogen atom, [H]", "bond_dissociation_enthalpy_kcal_per_mol": 114.6}
{"bond": "C-H", "radicals_formed": "N#CCNS(=O)(=O)c1cc[c]c(C(F)(F)F)c1 + hydrogen atom, [H]", "bond_dissociation_enthalpy_kcal_per_mol": 114.8}
{"bond": "C-H", "radicals_formed": "N#CCNS(=O)(=O)c1[c]c(C(F)(F)F)ccc1 + hydrogen atom, [H]", "bond_dissociation_enthalpy_kcal_per_mol": 115.6}
{"bond": "C-F", "radicals_formed": "N#CCNS(=O)(=O)c1cccc([C](F)F)c1 + fluorine atom, [F]", "bond_dissociation_enthalpy_kcal_per_mol": 118.2}

C=CCC=C(C1CC1)[Si](C)(C)C:

{"bond": "C-H", "radicals_formed": "C=C[CH]C=C(C1CC1)[Si](C)(C)C + hydrogen atom, [H]", "bond_dissociation_enthalpy_kcal_per_mol": 74.6}
{"bond": "C-C", "radicals_formed": "allyl radical, [CH2]C=C + [CH]=C(C1CC1)[Si](C)(C)C", "bond_dissociation_enthalpy_kcal_per_mol": 81.7}
{"bond": "C-C", "radicals_formed": "vinyl radical, [CH]=C + [CH2]C=C(C1CC1)[Si](C)(C)C", "bond_dissociation_enthalpy_kcal_per_mol": 85.0}
{"bond": "C-Si", "radicals_formed": "C=CCC=C(C1CC1)[Si](C)C + methyl radical, [CH3]", "bond_dissociation_enthalpy_kcal_per_mol": 90.6}
{"bond": "C-H", "radicals_formed": "C=CCC=C([C]1CC1)[Si](C)(C)C + hydrogen atom, [H]", "bond_dissociation_enthalpy_kcal_per_mol": 93.2}
{"bond": "C-Si", "radicals_formed": "C=CCC=[C]C1CC1 + C[Si](C)C", "bond_dissociation_enthalpy_kcal_per_mol": 97.2}
{"bond": "C-C", "radicals_formed": "C=CCC=[C][Si](C)(C)C + [CH]1CC1", "bond_dissociation_enthalpy_kcal_per_mol": 100.3}
{"bond": "C-H", "radicals_formed": "[CH2][Si](C)(C)C(=CCC=C)C1CC1 + hydrogen atom, [H]", "bond_dissociation_enthalpy_kcal_per_mol": 100.9}
{"bond": "C-H", "radicals_formed": "C=CC[C]=C(C1CC1)[Si](C)(C)C + hydrogen atom, [H]", "bond_dissociation_enthalpy_kcal_per_mol": 105.1}
{"bond": "C-H", "radicals_formed": "C=[C]CC=C(C1CC1)[Si](C)(C)C + hydrogen atom, [H]", "bond_dissociation_enthalpy_kcal_per_mol": 107.5}
{"bond": "C-H", "radicals_formed": "C=CCC=C(C1[CH]C1)[Si](C)(C)C + hydrogen atom, [H]", "bond_dissociation_enthalpy_kcal_per_mol": 108.4}
{"bond": "C-H", "radicals_formed": "[CH]=CCC=C(C1CC1)[Si](C)(C)C + hydrogen atom, [H]", "bond_dissociation_enthalpy_kcal_per_mol": 111.6}

CC(C)(C)Cl:

{"bond": "C-Cl", "radicals_formed": "tert-butyl radical, C[C](C)C + chlorine atom, [Cl]", "bond_dissociation_enthalpy_kcal_per_mol": 85.4}
{"bond": "C-C", "radicals_formed": "methyl radical, [CH3] + C[C](C)Cl", "bond_dissociation_enthalpy_kcal_per_mol": 87.8}
{"bond": "C-H", "radicals_formed": "[CH2]C(C)(C)Cl + hydrogen atom, [H]", "bond_dissociation_enthalpy_kcal_per_mol": 101.6}

CCc1c[nH]c(C(C)C)n1:

{"bond": "C-C", "radicals_formed": "C[CH]c1nc(CC)c[nH]1 + methyl radical, [CH3]", "bond_dissociation_enthalpy_kcal_per_mol": 76.0}
{"bond": "C-C", "radicals_formed": "methyl radical, [CH3] + [CH2]c1c[nH]c(C(C)C)n1", "bond_dissociation_enthalpy_kcal_per_mol": 78.5}
{"bond": "C-H", "radicals_formed": "CCc1c[nH]c([C](C)C)n1 + hydrogen atom, [H]", "bond_dissociation_enthalpy_kcal_per_mol": 85.0}
{"bond": "C-H", "radicals_formed": "C[CH]c1c[nH]c(C(C)C)n1 + hydrogen atom, [H]", "bond_dissociation_enthalpy_kcal_per_mol": 88.4}
{"bond": "N-H", "radicals_formed": "CCC1=C[N]C(C(C)C)=N1 + hydrogen atom, [H]", "bond_dissociation_enthalpy_kcal_per_mol": 90.8}
{"bond": "C-H", "radicals_formed": "[CH2]Cc1c[nH]c(C(C)C)n1 + hydrogen atom, [H]", "bond_dissociation_enthalpy_kcal_per_mol": 101.9}
{"bond": "C-H", "radicals_formed": "[CH2]C(C)c1nc(CC)c[nH]1 + hydrogen atom, [H]", "bond_dissociation_enthalpy_kcal_per_mol": 102.6}
{"bond": "C-C", "radicals_formed": "CCc1c[nH][c]n1 + isopropyl radical, C[CH]C", "bond_dissociation_enthalpy_kcal_per_mol": 107.2}
{"bond": "C-C", "radicals_formed": "ethyl radical, [CH2]C + CC(C)c1n[c]c[nH]1", "bond_dissociation_enthalpy_kcal_per_mol": 108.3}
{"bond": "C-H", "radicals_formed": "CCc1[c][nH]c(C(C)C)n1 + hydrogen atom, [H]", "bond_dissociation_enthalpy_kcal_per_mol": 120.1}

C[Si](C)(C)C1CCC2C1CN2C(=O)O:

{"bond": "C-Si", "radicals_formed": "C[Si](C)C + O=C(O)N1CC2[CH]CCC21", "bond_dissociation_enthalpy_kcal_per_mol": 86.7}
{"bond": "C-Si", "radicals_formed": "methyl radical, [CH3] + C[Si](C)C1CCC2C1CN2C(=O)O", "bond_dissociation_enthalpy_kcal_per_mol": 92.7}
{"bond": "C-H", "radicals_formed": "C[Si](C)(C)[C]1CCC2C1CN2C(=O)O + hydrogen atom, [H]", "bond_dissociation_enthalpy_kcal_per_mol": 92.8}
{"bond": "C-H", "radicals_formed": "C[Si](C)(C)C1CCC2C1[CH]N2C(=O)O + hydrogen atom, [H]", "bond_dissociation_enthalpy_kcal_per_mol": 95.1}
{"bond": "C-H", "radicals_formed": "C[Si](C)(C)C1[CH]CC2C1CN2C(=O)O + hydrogen atom, [H]", "bond_dissociation_enthalpy_kcal_per_mol": 96.4}
{"bond": "C-N", "radicals_formed": "C[Si](C)(C)C1CCC2[N]CC21 + O=[C]O", "bond_dissociation_enthalpy_kcal_per_mol": 98.6}
{"bond": "C-H", "radicals_formed": "C[Si](C)(C)C1C[CH]C2C1CN2C(=O)O + hydrogen atom, [H]", "bond_dissociation_enthalpy_kcal_per_mol": 99.9}
{"bond": "C-H", "radicals_formed": "C[Si](C)(C)C1CC[C]2C1CN2C(=O)O + hydrogen atom, [H]", "bond_dissociation_enthalpy_kcal_per_mol": 100.1}
{"bond": "C-H", "radicals_formed": "[CH2][Si](C)(C)C1CCC2C1CN2C(=O)O + hydrogen atom, [H]", "bond_dissociation_enthalpy_kcal_per_mol": 101.1}
{"bond": "C-H", "radicals_formed": "C[Si](C)(C)C1CCC2[C]1CN2C(=O)O + hydrogen atom, [H]", "bond_dissociation_enthalpy_kcal_per_mol": 103.4}
{"bond": "C-O", "radicals_formed": "C[Si](C)(C)C1CCC2C1CN2[C]=O + hydroxyl radical, [OH]", "bond_dissociation_enthalpy_kcal_per_mol": 108.8}
{"bond": "O-H", "radicals_formed": "C[Si](C)(C)C1CCC2C1CN2C([O])=O + hydrogen atom, [H]", "bond_dissociation_enthalpy_kcal_per_mol": 109.2}